## Computed enthalpies of isomers (gas phase, 298.15 K, from a machine-learned potential, ±0.011 eV)

### C14H15NO3S2

isomer	ΔH relative to the lowest isomer listed (eV)
CO[C@H]1c2scnc2CC[C@H]1S(=O)(=O)c1ccccc1	0.000
CO[C@H]1c2scnc2CC[C@@H]1S(=O)(=O)c1ccccc1	0.031

### C7H12OS2

isomer	ΔH relative to the lowest isomer listed (eV)
C=C[C@H](S)S/C=C\CCO	0.000
C=C[C@H](S)S/C=C/CCO	0.037